# Computed conformers (isolated molecules, atoms numbered as in the SMILES, hydrogens last, from a machine-learned potential, ±0.1 kcal/mol)

## O/N=C(\Cl)CCCl

{"conformer": "1", "shape": "H8-O1-N2-C3 -179°; N2-C3-C5-C6 -122°; C3-C5-C6-Cl7 62°", "energy_above_the_lowest_kcal_per_mol": 0.00}
{"conformer": "2", "shape": "H8-O1-N2-C3 179°; N2-C3-C5-C6 -111°; C3-C5-C6-Cl7 -177°", "energy_above_the_lowest_kcal_per_mol": 0.14}
{"conformer": "3", "shape": "H8-O1-N2-C3 -1°; N2-C3-C5-C6 -123°; C3-C5-C6-Cl7 61°", "energy_above_the_lowest_kcal_per_mol": 1.75}
{"conformer": "4", "shape": "H8-O1-N2-C3 1°; N2-C3-C5-C6 109°; C3-C5-C6-Cl7 178°", "energy_above_the_lowest_kcal_per_mol": 1.88}
{"conformer": "5", "shape": "H8-O1-N2-C3 -179°; N2-C3-C5-C6 74°; C3-C5-C6-Cl7 64°", "energy_above_the_lowest_kcal_per_mol": 1.94}

## CC(=O)OOC(=O)Cc1ccc(C#N)cc1

{"conformer": "1", "shape": "C1-C2-O4-O5 177°; C2-O4-O5-C6 -80°; O4-O5-C6-O7 1°; O5-C6-C8-C9 -115°; C6-C8-C9-C10 43°", "energy_above_the_lowest_kcal_per_mol": 0.00}
{"conformer": "2", "shape": "C1-C2-O4-O5 -177°; C2-O4-O5-C6 81°; O4-O5-C6-O7 -1°; O5-C6-C8-C9 112°; C6-C8-C9-C10 130°", "energy_above_the_lowest_kcal_per_mol": 0.01}
{"conformer": "3", "shape": "C1-C2-O4-O5 -178°; C2-O4-O5-C6 77°; O4-O5-C6-O7 3°; O5-C6-C8-C9 -151°; C6-C8-C9-C10 -65°", "energy_above_the_lowest_kcal_per_mol": 0.37}
{"conformer": "4", "shape": "C1-C2-O4-O5 178°; C2-O4-O5-C6 -78°; O4-O5-C6-O7 -2°; O5-C6-C8-C9 -97°; C6-C8-C9-C10 100°", "energy_above_the_lowest_kcal_per_mol": 0.37}
{"conformer": "5", "shape": "C1-C2-O4-O5 -177°; C2-O4-O5-C6 76°; O4-O5-C6-O7 3°; O5-C6-C8-C9 -159°; C6-C8-C9-C10 114°", "energy_above_the_lowest_kcal_per_mol": 0.39}

## CC(=O)C/C=C/C=N/c1ccc(C(F)(F)F)cc1

{"conformer": "1", "shape": "C1-C2-C4-C5 170°; C2-C4-C5-C6 -130°; C5-C6-C7-N8 179°; C7-N8-C9-C10 -47°; C11-C12-C13-F14 -148°", "energy_above_the_lowest_kcal_per_mol": 0.00}
{"conformer": "2", "shape": "C1-C2-C4-C5 170°; C2-C4-C5-C6 -130°; C5-C6-C7-N8 -179°; C7-N8-C9-C10 -135°; C11-C12-C13-F14 -33°", "energy_above_the_lowest_kcal_per_mol": 0.11}
{"conformer": "3", "shape": "C1-C2-C4-C5 92°; C2-C4-C5-C6 -116°; C5-C6-C7-N8 179°; C7-N8-C9-C10 -45°; C11-C12-C13-F14 -119°", "energy_above_the_lowest_kcal_per_mol": 0.43}
{"conformer": "4", "shape": "C1-C2-C4-C5 -63°; C2-C4-C5-C6 -110°; C5-C6-C7-N8 179°; C7-N8-C9-C10 -45°; C11-C12-C13-F14 -97°", "energy_above_the_lowest_kcal_per_mol": 1.29}
{"conformer": "5", "shape": "C1-C2-C4-C5 -65°; C2-C4-C5-C6 -108°; C5-C6-C7-N8 180°; C7-N8-C9-C10 -45°; C11-C12-C13-F14 -76°", "energy_above_the_lowest_kcal_per_mol": 1.33}

## CC(=O)C/C=C/C=N\c1ccc(C(F)(F)F)cc1

{"conformer": "1", "shape": "C1-C2-C4-C5 168°; C2-C4-C5-C6 -128°; C5-C6-C7-N8 -178°; C7-N8-C9-C10 73°; C11-C12-C13-F14 -141°", "energy_above_the_lowest_kcal_per_mol": 0.00}
{"conformer": "2", "shape": "C1-C2-C4-C5 165°; C2-C4-C5-C6 -130°; C5-C6-C7-N8 179°; C7-N8-C9-C10 85°; C11-C12-C13-F14 -157°", "energy_above_the_lowest_kcal_per_mol": 0.02}
{"conformer": "3", "shape": "C1-C2-C4-C5 -173°; C2-C4-C5-C6 128°; C5-C6-C7-N8 179°; C7-N8-C9-C10 -88°; C11-C12-C13-F14 -89°", "energy_above_the_lowest_kcal_per_mol": 0.05}
{"conformer": "4", "shape": "C1-C2-C4-C5 -89°; C2-C4-C5-C6 113°; C5-C6-C7-N8 179°; C7-N8-C9-C10 -91°; C11-C12-C13-F14 -35°", "energy_above_the_lowest_kcal_per_mol": 0.44}
{"conformer": "5", "shape": "C1-C2-C4-C5 -91°; C2-C4-C5-C6 113°; C5-C6-C7-N8 180°; C7-N8-C9-C10 -98°; C11-C12-C13-F14 -87°", "energy_above_the_lowest_kcal_per_mol": 0.44}

## CC(=O)C/C=C\C=N/c1ccc(C(F)(F)F)cc1

{"conformer": "1", "shape": "C1-C2-C4-C5 172°; C2-C4-C5-C6 -145°; C5-C6-C7-N8 179°; C7-N8-C9-C10 -72°; C11-C12-C13-F14 25°", "energy_above_the_lowest_kcal_per_mol": 0.00}
{"conformer": "2", "shape": "C1-C2-C4-C5 -177°; C2-C4-C5-C6 -133°; C5-C6-C7-N8 -179°; C7-N8-C9-C10 79°; C11-C12-C13-F14 -62°", "energy_above_the_lowest_kcal_per_mol": 0.22}
{"conformer": "3", "shape": "C1-C2-C4-C5 85°; C2-C4-C5-C6 -106°; C5-C6-C7-N8 177°; C7-N8-C9-C10 -84°; C11-C12-C13-F14 -159°", "energy_above_the_lowest_kcal_per_mol": 0.23}
{"conformer": "4", "shape": "C1-C2-C4-C5 90°; C2-C4-C5-C6 -111°; C5-C6-C7-N8 -179°; C7-N8-C9-C10 92°; C11-C12-C13-F14 31°", "energy_above_the_lowest_kcal_per_mol": 0.30}

## CC(=O)C/C=C\C=N\c1ccc(C(F)(F)F)cc1

{"conformer": "1", "shape": "C1-C2-C4-C5 -80°; C2-C4-C5-C6 -75°; C5-C6-C7-N8 174°; C7-N8-C9-C10 40°; C11-C12-C13-F14 -17°", "energy_above_the_lowest_kcal_per_mol": 0.00}
{"conformer": "2", "shape": "C1-C2-C4-C5 -77°; C2-C4-C5-C6 -74°; C5-C6-C7-N8 174°; C7-N8-C9-C10 -143°; C11-C12-C13-F14 -95°", "energy_above_the_lowest_kcal_per_mol": 0.00}
{"conformer": "3", "shape": "C1-C2-C4-C5 -79°; C2-C4-C5-C6 -75°; C5-C6-C7-N8 173°; C7-N8-C9-C10 -142°; C11-C12-C13-F14 -178°", "energy_above_the_lowest_kcal_per_mol": 0.01}
{"conformer": "4", "shape": "C1-C2-C4-C5 82°; C2-C4-C5-C6 -106°; C5-C6-C7-N8 179°; C7-N8-C9-C10 -136°; C11-C12-C13-F14 -177°", "energy_above_the_lowest_kcal_per_mol": 0.89}
{"conformer": "5", "shape": "C1-C2-C4-C5 -180°; C2-C4-C5-C6 168°; C5-C6-C7-N8 179°; C7-N8-C9-C10 -47°; C11-C12-C13-F14 71°", "energy_above_the_lowest_kcal_per_mol": 0.99}